Computed tautomeric equilibria (isolated molecules, 298.15 K, machine-learned potential, ±0.3 kcal/mol)

| tautomer A | tautomer B | ΔH (A to B) (kcal/mol) | ΔG (A to B) (kcal/mol) |
| --- | --- | --- | --- |
| CC(O)CC=[N+]([O-])O | CC(O)CC[N+](=O)[O-] | -11.2 | -11.8 |
| C#CCOC(=C)O | C#CCOC(C)=O | -26.0 | -26.8 |